Calculated conformers (isolated molecules, atoms numbered as in the SMILES, hydrogens last, ±0.4 kJ/mol)

O=C(O)CC(=O)/N=C/F:

| conformer | shape | relative energy (kJ/mol) |
| --- | --- | --- |
| 1 | O1-C2-O3-H10 0°; O1-C2-C4-C5 -3°; C2-C4-C5-O6 109°; C4-C5-N7-C8 112° | 0.0 |
| 2 | O1-C2-O3-H10 0°; O1-C2-C4-C5 -144°; C2-C4-C5-O6 -126°; C4-C5-N7-C8 -125° | 7.4 |
| 3 | O1-C2-O3-H10 -180°; O1-C2-C4-C5 -180°; C2-C4-C5-O6 0°; C4-C5-N7-C8 179°; hydrogen bond O3-H···O6 1.77 Å | 15.1 |
| 4 | O1-C2-O3-H10 -177°; O1-C2-C4-C5 138°; C2-C4-C5-O6 -118°; C4-C5-N7-C8 147°; hydrogen bond O3-H···N7 1.91 Å | 15.6 |

O=C(O)CC(=O)/N=C\F:

| conformer | shape | relative energy (kJ/mol) |
| --- | --- | --- |
| 1 | O1-C2-O3-H10 0°; O1-C2-C4-C5 2°; C2-C4-C5-O6 -128°; C4-C5-N7-C8 -116° | 0.0 |
| 2 | O1-C2-O3-H10 176°; O1-C2-C4-C5 -167°; C2-C4-C5-O6 -13°; C4-C5-N7-C8 -99°; hydrogen bond O3-H···O6 1.76 Å | 0.9 |
| 3 | O1-C2-O3-H10 1°; O1-C2-C4-C5 -91°; C2-C4-C5-O6 -149°; C4-C5-N7-C8 85° | 2.5 |
| 4 | O1-C2-O3-H10 -1°; O1-C2-C4-C5 -134°; C2-C4-C5-O6 -140°; C4-C5-N7-C8 -117° | 4.2 |

O=C(O)CC(=O)/N=C\Oc1ccccc1:

| conformer | shape | relative energy (kJ/mol) |
| --- | --- | --- |
| 1 | O1-C2-O3-H16 175°; O1-C2-C4-C5 -164°; C2-C4-C5-O6 -16°; C4-C5-N7-C8 -94°; N7-C8-O9-C10 -171°; hydrogen bond O3-H···O6 1.74 Å | 0.0 |
| 2 | O1-C2-O3-H16 -178°; O1-C2-C4-C5 174°; C2-C4-C5-O6 5°; C4-C5-N7-C8 88°; N7-C8-O9-C10 -172°; hydrogen bond O3-H···O6 1.73 Å | 0.4 |
| 3 | O1-C2-O3-H16 178°; O1-C2-C4-C5 -174°; C2-C4-C5-O6 -6°; C4-C5-N7-C8 90°; N7-C8-O9-C10 -173°; hydrogen bond O3-H···O6 1.73 Å | 0.5 |
| 4 | O1-C2-O3-H16 1°; O1-C2-C4-C5 15°; C2-C4-C5-O6 -139°; C4-C5-N7-C8 -113°; N7-C8-O9-C10 161° | 2.9 |

O=C(O)CC(=O)/N=C\c1ccc(Cl)cc1:

| conformer | shape | relative energy (kJ/mol) |
| --- | --- | --- |
| 1 | O1-C2-O3-H16 175°; O1-C2-C4-C5 -156°; C2-C4-C5-O6 -28°; C4-C5-N7-C8 -86°; N7-C8-C9-C10 -14°; hydrogen bond O3-H···O6 1.74 Å | 0.0 |
| 2 | O1-C2-O3-H16 1°; O1-C2-C4-C5 15°; C2-C4-C5-O6 -128°; C4-C5-N7-C8 -114°; N7-C8-C9-C10 -16° | 4.9 |
| 3 | O1-C2-O3-H16 1°; O1-C2-C4-C5 -88°; C2-C4-C5-O6 -157°; C4-C5-N7-C8 83°; N7-C8-C9-C10 27° | 6.5 |

O=C(O)CC(=O)/N=C\c1ccc(F)cc1:

| conformer | shape | relative energy (kJ/mol) |
| --- | --- | --- |
| 1 | O1-C2-O3-H16 3°; O1-C2-C4-C5 -76°; C2-C4-C5-O6 -28°; C4-C5-N7-C8 -104°; N7-C8-C9-C10 -171° | 0.0 |
| 2 | O1-C2-O3-H16 3°; O1-C2-C4-C5 -105°; C2-C4-C5-O6 10°; C4-C5-N7-C8 91°; N7-C8-C9-C10 -169° | 1.9 |
| 3 | O1-C2-O3-H16 -1°; O1-C2-C4-C5 -16°; C2-C4-C5-O6 129°; C4-C5-N7-C8 115°; N7-C8-C9-C10 -167° | 2.5 |
| 4 | O1-C2-O3-H16 0°; O1-C2-C4-C5 -10°; C2-C4-C5-O6 -78°; C4-C5-N7-C8 -114°; N7-C8-C9-C10 -13° | 5.2 |

O=C(O)CC(=O)/N=C/c1ccc([N+](=O)[O-])cc1:

| conformer | shape | relative energy (kJ/mol) |
| --- | --- | --- |
| 1 | O1-C2-O3-H18 -1°; O1-C2-C4-C5 -5°; C2-C4-C5-O6 111°; C4-C5-N7-C8 120°; N7-C8-C9-C10 -2° | 0.0 |
| 2 | O1-C2-O3-H18 -1°; O1-C2-C4-C5 -7°; C2-C4-C5-O6 112°; C4-C5-N7-C8 120°; N7-C8-C9-C10 -2° | 0.0 |
| 3 | O1-C2-O3-H18 1°; O1-C2-C4-C5 5°; C2-C4-C5-O6 -109°; C4-C5-N7-C8 -115°; N7-C8-C9-C10 4° | 0.1 |
| 4 | O1-C2-O3-H18 0°; O1-C2-C4-C5 -131°; C2-C4-C5-O6 -138°; C4-C5-N7-C8 -138°; N7-C8-C9-C10 0° | 5.1 |
| 5 | O1-C2-O3-H18 -3°; O1-C2-C4-C5 92°; C2-C4-C5-O6 8°; C4-C5-N7-C8 139°; N7-C8-C9-C10 -180° | 5.8 |